Computed positions (Å) and forces (eV/Å, ±0.009), a distorted molecule. Atoms in the order of the SMILES, hydrogens last

## CS[C@H]1C(=O)NC(=O)[C@H]1CO

Energy above the relaxed shape: 0.245 eV

atom x y z Fx Fy Fz
C1 1.418 0.810 2.634 -0.001 1.750 -1.662
S2 1.116 -0.363 1.300 0.149 -0.095 0.320
C3 -0.330 0.417 0.543 0.647 -0.682 -1.174
C4 0.135 1.661 -0.165 -0.088 1.376 -0.296
O5 0.381 2.740 0.334 0.016 -0.749 -0.308
N6 0.200 1.401 -1.548 -0.670 -0.984 1.650
C7 -0.274 0.160 -1.870 0.297 -1.274 -0.228
O8 -0.191 -0.401 -2.951 -0.134 0.692 0.576
C9 -0.869 -0.466 -0.599 0.022 0.376 -0.655
C10 -0.656 -1.962 -0.560 0.041 -1.340 1.055
O11 -1.372 -2.643 -1.605 0.640 0.712 0.719
H12 1.660 1.819 2.200 -0.209 -0.980 0.384
H13 2.261 0.477 3.171 0.911 -0.552 0.653
H14 0.575 0.932 3.272 -0.653 -0.172 0.488
H15 -1.043 0.644 1.290 -0.747 0.258 0.759
H16 0.609 2.008 -2.195 0.626 0.996 -0.934
H17 -1.935 -0.331 -0.714 -0.483 0.223 0.177
H18 -1.045 -2.366 0.430 0.401 0.458 -1.286
H19 0.437 -2.192 -0.573 -0.705 0.027 -0.200
H20 -1.044 -2.250 -2.423 -0.057 -0.039 -0.038

Bond to hydrogen, length, relaxed length, force on H away from its neighbour:
C1–H12 1.125 1.085 -1.072
C1–H13 1.054 1.086 1.236
C1–H14 1.064 1.088 0.790
C3–H15 1.057 1.088 1.095
N6–H16 0.977 1.007 1.500
C9–H17 1.081 1.093 0.485
C10–H18 1.138 1.088 -1.419
C10–H19 1.117 1.094 -0.693
O11–H20 0.965 0.964 -0.003